# Computed bonds broken and formed (isolated molecules, 298.15 K, bond dissociation enthalpies in kcal/mol, ±0.5 kcal/mol)

NCN1CC(C=O)CC1=O + hydrogen fluoride, F → O=CC1CC(=O)N(F)C1 + methylamine, CN
Broken: N-C in NCN1CC(C=O)CC1=O 91.3, F-H in hydrogen fluoride, F 136.3
Formed: N-F in O=CC1CC(=O)N(F)C1 70.0, C-H in methylamine, CN 92.7
ΔH = 227.6 - 162.7 = 64.9 kcal/mol

CC(C)(C)CC=N + hydrogen bromide, Br → bromomethane, CBr + CC(C)CC=N
Broken: C-C in CC(C)(C)CC=N 86.6, Br-H in hydrogen bromide, Br 87.2
Formed: C-Br in bromomethane, CBr 70.2, C-H in CC(C)CC=N 96.7
ΔH = 173.8 - 166.9 = 6.9 kcal/mol

CN(CP(C)C)C(=O)CCc1ccccc1 + chloromethane, CCl → methane, C + CN(CP(C)C)C(=O)CCc1ccccc1Cl
Broken: H-C in CN(CP(C)C)C(=O)CCc1ccccc1 113.4, C-Cl in chloromethane, CCl 83.6
Formed: H-C in methane, C 104.7, C-Cl in CN(CP(C)C)C(=O)CCc1ccccc1Cl 98.3
ΔH = 197.0 - 203.0 = -6.0 kcal/mol

NCC(=O)C=CCCc1ccccc1 + water, O → NCC(=O)C=CO + ethylbenzene, CCc1ccccc1
Broken: C-C in NCC(=O)C=CCCc1ccccc1 102.1, O-H in water, O 118.6
Formed: C-O in NCC(=O)C=CO 119.2, C-H in ethylbenzene, CCc1ccccc1 101.8
ΔH = 220.7 - 221.0 = -0.3 kcal/mol

O=C1CC(CO)CN1 + chlorine, ClCl → hydrogen chloride, Cl + O=C1CC(Cl)(CO)CN1
Broken: H-C in O=C1CC(CO)CN1 97.7, Cl-Cl in chlorine, ClCl 57.8
Formed: H-Cl in hydrogen chloride, Cl 103.0, C-Cl in O=C1CC(Cl)(CO)CN1 84.6
ΔH = 155.5 - 187.6 = -32.1 kcal/mol